## Proton affinities of NC1CC1CCO (computed, gas phase, 298.15 K, machine-learned potential, ±1.8 kJ/mol)

| ion formed | atom | proton affinity (kJ/mol) |
| --- | --- | --- |
| [NH3+]C1CC1CCO | N | 958 |